**Computed electron affinities of radicals (isolated molecules, 298.15 K, ±2 kJ/mol)**

radical	anion	electron affinity (kJ/mol)
N#CCCC[NH]	N#CCCC[NH-]	121
N#C[CH]CCN	N#C[CH-]CCN	152
COC(=O)[CH]c1ccco1	COC(=O)[CH-]c1ccco1	170
CC(=O)[CH]CPc1ccc(C)cc1	CC(=O)[CH-]CPc1ccc(C)cc1	188
[CH2]C(=O)CCPc1ccc(C)cc1	[CH2-]C(=O)CCPc1ccc(C)cc1	202
C#CCNC(=O)OCC[O]	C#CCNC(=O)OCC[O-]	202
SC[N]c1cccc(Br)c1	SC[N-]c1cccc(Br)c1	225
[O]Cc1ccccc1C=O	O=Cc1ccccc1C[O-]	232
CC#CC1=CC=C(Cl)[N]1	CC#Cc1ccc(Cl)[n-]1	241
[S]CNc1cccc(Br)c1	[S-]CNc1cccc(Br)c1	255
C#CC[N]C(=O)OCCO	C#CC[N-]C(=O)OCCO	321
[C]#CCNC(=O)OCCO	[C-]#CCNC(=O)OCCO	338
CC(C)(C)c1ccncc1C([O])=O	CC(C)(C)c1ccncc1C(=O)[O-]	373